Bond dissociation enthalpy by substituent, computed (gas phase, 298.15 K, ±0.6 kcal/mol)

{"substituent": "cyclobutyl", "molecule": "c1cc(CC2CCC2)cc(C2CCC2)c1", "product": "[c]1ccc(C2CCC2)cc1CC1CCC1 + [H]", "bond_dissociation_enthalpy_kcal_per_mol": 112.0}
{"substituent": "H", "molecule": "c1ccc(CC2CCC2)cc1", "product": "[c]1ccccc1CC1CCC1 + [H]", "bond_dissociation_enthalpy_kcal_per_mol": 112.5}
{"substituent": "dimethylphosphino", "molecule": "CP(C)c1cccc(CC2CCC2)c1", "product": "CP(C)c1cc[c]c(CC2CCC2)c1 + [H]", "bond_dissociation_enthalpy_kcal_per_mol": 112.5}
{"substituent": "carboxy", "molecule": "O=C(O)c1cccc(CC2CCC2)c1", "product": "O=C(O)c1cc[c]c(CC2CCC2)c1 + [H]", "bond_dissociation_enthalpy_kcal_per_mol": 112.6}
{"substituent": "hydroxymethyl", "molecule": "OCc1cccc(CC2CCC2)c1", "product": "OCc1cc[c]c(CC2CCC2)c1 + [H]", "bond_dissociation_enthalpy_kcal_per_mol": 112.7}
{"substituent": "chloromethyl", "molecule": "ClCc1cccc(CC2CCC2)c1", "product": "ClCc1cc[c]c(CC2CCC2)c1 + [H]", "bond_dissociation_enthalpy_kcal_per_mol": 112.8}
{"substituent": "vinyl", "molecule": "C=Cc1cccc(CC2CCC2)c1", "product": "C=Cc1cc[c]c(CC2CCC2)c1 + [H]", "bond_dissociation_enthalpy_kcal_per_mol": 112.8}